Conformers (calculated, isolated molecules, atoms numbered as in the SMILES, hydrogens last, ±0.4 kJ/mol):

**COC(=O)CC(=O)Nc1cccc(C=O)c1**

conformer: shape, energy above the lowest (kJ/mol)
1: C1-O2-C3-O4 -1°; O2-C3-C5-C6 150°; C3-C5-C6-O7 -158°; C5-C6-N8-C9 180°; C6-N8-C9-C10 -8°; hydrogen bond N8-H···O4 1.90 Å, 0.00
2: C1-O2-C3-O4 0°; O2-C3-C5-C6 -179°; C3-C5-C6-O7 179°; C5-C6-N8-C9 -180°; C6-N8-C9-C10 0°; hydrogen bond N8-H···O4 1.86 Å, 0.58
3: C1-O2-C3-O4 0°; O2-C3-C5-C6 180°; C3-C5-C6-O7 -180°; C5-C6-N8-C9 -180°; C6-N8-C9-C10 -179°; hydrogen bond N8-H···O4 1.86 Å, 0.89
4: C1-O2-C3-O4 -1°; O2-C3-C5-C6 168°; C3-C5-C6-O7 -170°; C5-C6-N8-C9 179°; C6-N8-C9-C10 178°; hydrogen bond N8-H···O4 1.88 Å, 4.83

**OB(O)[C@@H]1CC[C@H]2CCCC[C@@H]2C1**

1: H14-O1-B2-O3 -180°; O1-B2-O3-H15 -180°; O1-B2-C4-C5 124°; B2 on C4 equatorial; C8 on C7 equatorial; C11 on C12 equatorial; C6 on C7 equatorial; C13 on C12 equatorial, 0.00
2: H14-O1-B2-O3 0°; O1-B2-O3-H15 1°; O1-B2-C4-C5 14°; B2 on C4 equatorial; C8 on C7 equatorial; C11 on C12 equatorial; C6 on C7 equatorial; C13 on C12 equatorial, 4.41
3: H14-O1-B2-O3 1°; O1-B2-O3-H15 0°; O1-B2-C4-C5 74°; B2 on C4 equatorial; C8 on C7 equatorial; C11 on C12 equatorial; C6 on C7 equatorial; C13 on C12 equatorial, 4.98
4: H14-O1-B2-O3 0°; O1-B2-O3-H15 1°; O1-B2-C4-C5 12°, 31.15

**OB(O)[C@@H]1CC[C@H]2CCCC[C@H]2C1**

1: H14-O1-B2-O3 0°; O1-B2-O3-H15 179°; O1-B2-C4-C5 -3°; B2 on C4 equatorial; C8 on C7 equatorial; C11 on C12 axial; C6 on C7 axial; C13 on C12 equatorial, 0.00
2: H14-O1-B2-O3 1°; O1-B2-O3-H15 179°; O1-B2-C4-C5 -29°; B2 on C4 axial; C8 on C7 axial; C11 on C12 equatorial; C6 on C7 equatorial; C13 on C12 axial, 0.24
3: H14-O1-B2-O3 0°; O1-B2-O3-H15 1°; O1-B2-C4-C5 22°; B2 on C4 equatorial; C8 on C7 equatorial; C11 on C12 axial; C6 on C7 axial; C13 on C12 equatorial, 11.61

**CS[C@@H](Br)CC[N+](=O)[O-]**

1: C1-S2-C3-Br4 66°; S2-C3-C5-C6 173°; C3-C5-C6-N7 -65°; C5-C6-N7-O8 -81°, 0.00
2: C1-S2-C3-Br4 73°; S2-C3-C5-C6 69°; C3-C5-C6-N7 66°; C5-C6-N7-O8 80°, 1.23
3: C1-S2-C3-Br4 66°; S2-C3-C5-C6 -58°; C3-C5-C6-N7 -179°; C5-C6-N7-O8 -85°, 3.00
4: C1-S2-C3-Br4 -68°; S2-C3-C5-C6 168°; C3-C5-C6-N7 -66°; C5-C6-N7-O8 -82°, 3.60
5: C1-S2-C3-Br4 -64°; S2-C3-C5-C6 61°; C3-C5-C6-N7 67°; C5-C6-N7-O8 80°, 4.55

**CN(C)[C@@H]1COOO1**

1: C1-N2-C4-C5 -168°, 0.00
2: C1-N2-C4-C5 58°, 3.81
3: C1-N2-C4-C5 -83°, 14.22
4: C1-N2-C4-C5 -70°, 21.11

**C#Cc1cccc(NCC=C)c1**

1: C6-C7-N8-C9 -161°; C7-N8-C9-C10 -88°; N8-C9-C10-C11 -2°, 0.00
2: C6-C7-N8-C9 165°; C7-N8-C9-C10 -178°; N8-C9-C10-C11 121°, 0.10
3: C6-C7-N8-C9 21°; C7-N8-C9-C10 -89°; N8-C9-C10-C11 -2°, 0.17
4: C6-C7-N8-C9 -15°; C7-N8-C9-C10 -70°; N8-C9-C10-C11 -1°, 0.54
5: C6-C7-N8-C9 -18°; C7-N8-C9-C10 -177°; N8-C9-C10-C11 121°, 0.62